**Tautomeric equilibria, calculated (isolated molecules, 298.15 K, machine-learned potential, ±0.03 eV)**

| tautomer A | tautomer B | ΔH (A to B) (eV) | ΔG (A to B) (eV) |
| --- | --- | --- | --- |
| O=[N+]([O-])c1ccc(C(O)C=CO)cc1 | O=CCC(O)c1ccc([N+](=O)[O-])cc1 | -0.382 | -0.385 |
| CC(C)(C)CN=C(O)c1cccc(Br)c1 | CC(C)(C)CNC(=O)c1cccc(Br)c1 | -0.564 | -0.559 |